## Computed bond strengths of CCc1coc(OC)n1 (isolated molecules, 298.15 K, ±0.5 kcal/mol)

bond: radicals formed, bond dissociation enthalpy (kcal/mol)
- C-O: CCc1coc([O])n1 + methyl radical ([CH3]), 54.9
- C-C: methyl radical ([CH3]) + [CH2]c1coc(OC)n1, 77.8
- C-H: C[CH]c1coc(OC)n1 + hydrogen atom ([H]), 87.4
- C-H: [CH2]Oc1nc(CC)co1 + hydrogen atom ([H]), 99.8
- C-H: [CH2]Cc1coc(OC)n1 + hydrogen atom ([H]), 102.3
- C-C: ethyl radical ([CH2]C) + COc1n[c]co1, 110.7
- C-O: CCc1co[c]n1 + methoxy radical (C[O]), 112.5
- C-H: CCc1[c]oc(OC)n1 + hydrogen atom ([H]), 121.9